## Bonds broken and formed (computed, gas phase, 298.15 K, bond dissociation enthalpies in kcal/mol, from a machine-learned potential, ±0.6 kcal/mol)

O=C1CC(Cc2ccccc2)CCN1F + CCl (chloromethane) -> CCC1CCN(F)C(=O)C1 + Clc1ccccc1 (chlorobenzene); broken C-C in O=C1CC(Cc2ccccc2)CCN1F 103.9, C-Cl in CCl (chloromethane) 83.6; formed C-C in CCC1CCN(F)C(=O)C1 89.9, C-Cl in Clc1ccccc1 (chlorobenzene) 96.9; ΔH 187.5 - 186.8 = 0.7 kcal/mol